# Computed conformers (gas phase, atoms numbered as in the SMILES, hydrogens last, ±0.4 kJ/mol)

## OCc1ccnc(O)c1CO

conformer: shape | energy above the lowest (kJ/mol)
- 1: H12-O1-C2-C3 59°; O1-C2-C3-C4 105°; N6-C7-O8-H17 0°; C7-C9-C10-O11 -106°; C9-C10-O11-H20 64°; hydrogen bond O1-H···O11 1.94 Å | 0.0
- 2: H12-O1-C2-C3 -62°; O1-C2-C3-C4 -96°; N6-C7-O8-H17 1°; C7-C9-C10-O11 115°; C9-C10-O11-H20 -177°; hydrogen bond O1-H···O11 1.97 Å | 4.4
- 3: H12-O1-C2-C3 -81°; O1-C2-C3-C4 -145°; N6-C7-O8-H17 -1°; C7-C9-C10-O11 -134°; C9-C10-O11-H20 64°; hydrogen bond O1-H···O11 1.95 Å | 6.9
- 4: H12-O1-C2-C3 177°; O1-C2-C3-C4 117°; N6-C7-O8-H17 -1°; C7-C9-C10-O11 -94°; C9-C10-O11-H20 -62°; hydrogen bond O11-H···O1 2.04 Å | 8.3
- 5: H12-O1-C2-C3 175°; O1-C2-C3-C4 1°; N6-C7-O8-H17 1°; C7-C9-C10-O11 -105°; C9-C10-O11-H20 64° | 11.0

## OCc1ccncc1C#C[C@H]1CCc2ccccc2C1

- 1: H21-O1-C2-C3 -63°; O1-C2-C3-C4 -116° | 0.0
- 2: H21-O1-C2-C3 -178°; O1-C2-C3-C4 1° | 1.7
- 3: H21-O1-C2-C3 178°; O1-C2-C3-C4 0° | 2.0
- 4: H21-O1-C2-C3 -179°; O1-C2-C3-C4 -1° | 2.0
- 5: H21-O1-C2-C3 -179°; O1-C2-C3-C4 1° | 2.7

## OCc1cn(B(O)O)c(F)c1Cl

- 1: H13-O1-C2-C3 -63°; O1-C2-C3-C4 -112°; C4-N5-B6-O7 -1°; N5-B6-O7-H17 180°; N5-B6-O8-H18 0° | 0.0
- 2: H13-O1-C2-C3 64°; O1-C2-C3-C4 110°; C4-N5-B6-O7 178°; N5-B6-O7-H17 0°; N5-B6-O8-H18 -2° | 16.5
- 3: H13-O1-C2-C3 -62°; O1-C2-C3-C4 -111°; C4-N5-B6-O7 -180°; N5-B6-O7-H17 -180°; N5-B6-O8-H18 -180° | 19.7
- 4: H13-O1-C2-C3 -165°; O1-C2-C3-C4 -105°; C4-N5-B6-O7 0°; N5-B6-O7-H17 -179°; N5-B6-O8-H18 -180° | 26.6